Computed proton affinities of C#CCCN(C)C(=O)C[Si](C)(C)C (isolated molecules, 298.15 K, ±2 kJ/mol)

ion formed: atom; proton affinity (kJ/mol)
C#CCCN(C)C(=[OH+])C[Si](C)(C)C: O; 945